Computed bond strengths (gas phase, 298.15 K, from a machine-learned potential, ±0.5 kcal/mol)

**Fc1ccc(Cl)cn1**

bond,radicals formed,bond dissociation enthalpy (kcal/mol)
C-F,[F] + Clc1cc[c]nc1,126.2
C-H,Fc1[c]cc(Cl)cn1 + [H],115.0
C-H,Fc1c[c]c(Cl)cn1 + [H],114.7
C-H,Fc1ccc(Cl)[c]n1 + [H],110.1
C-Cl,Fc1cc[c]cn1 + [Cl],97.0

**C#CCC(=O)CCC**

bond,radicals formed,bond dissociation enthalpy (kcal/mol)
C-H,[C]#CCC(=O)CCC + [H],133.6
C-C,[C]#C + [CH2]C(=O)CCC,118.3
C-H,C#CCC(=O)CC[CH2] + [H],101.5
C-H,C#CCC(=O)C[CH]C + [H],98.9
C-H,C#CCC(=O)[CH]CC + [H],91.4
C-C,C#CCC(=O)C[CH2] + [CH3],89.5
C-C,C#CC[C]=O + [CH2]CC,85.4
C-H,C#C[CH]C(=O)CCC + [H],84.0
C-C,C#CCC([CH2])=O + [CH2]C,83.1
C-C,C#C[CH2] + CCC[C]=O,71.5

**COCC(=C=O)CF**

bond,radicals formed,bond dissociation enthalpy (kcal/mol)
C-F,[CH2]C(=C=O)COC + [F],102.4
C-H,[CH2]OCC(=C=O)CF + [H],96.7
C-H,COCC(=C=O)[CH]F + [H],95.0
C-C,COC[C]=C=O + [CH2]F,93.2
C-H,CO[CH]C(=C=O)CF + [H],90.9
C-C,[CH2]OC + O=C=[C]CF,88.8
C-O,[CH3] + [O]CC(=C=O)CF,84.7
C-O,C[O] + [CH2]C(=C=O)CF,76.5

**C=CC1CCC(C)C1**

bond,radicals formed,bond dissociation enthalpy (kcal/mol)
C-H,[CH]=CC1CCC(C)C1 + [H],111.2
C-H,C=[C]C1CCC(C)C1 + [H],108.0
C-H,[CH2]C1CCC(C=C)C1 + [H],101.3
C-C,[CH]=C + CC1C[CH]CC1,97.2
C-H,C=CC1[CH]C(C)CC1 + [H],96.9
C-H,C=CC1C[CH]C(C)C1 + [H],96.5
C-H,C=CC1[CH]CC(C)C1 + [H],96.4
C-H,C=CC1CC[C](C)C1 + [H],94.6
C-C,C=CC1C[CH]CC1 + [CH3],86.1
C-H,C=C[C]1CCC(C)C1 + [H],81.0

**C1OC2COC2CS1**

bond,radicals formed,bond dissociation enthalpy (kcal/mol)
C-H,C1O[C]2COC2CS1 + [H],98.1
C-H,[CH]1OC2CSCOC12 + [H],95.8
C-H,C1OC2CO[C]2CS1 + [H],93.1
C-H,[CH]1OC2COC2CS1 + [H],91.6
C-H,[CH]1SCOC2COC12 + [H],90.8

**O=COC(=O)CC(=O)O**

bond,radicals formed,bond dissociation enthalpy (kcal/mol)
O-H,[O]C(=O)CC(=O)OC=O + [H],111.8
C-O,O=[C]CC(=O)OC=O + [OH],109.7
C-H,O=[C]OC(=O)CC(=O)O + [H],98.3
C-H,O=COC(=O)[CH]C(=O)O + [H],94.8
C-O,[O]C=O + O=[C]CC(=O)O,94.2
C-O,[CH]=O + [O]C(=O)CC(=O)O,93.0
C-C,O=[C]OC=O + [CH2]C(=O)O,86.2
C-C,[CH2]C(=O)OC=O + O=[C]O,85.3

**CSCC(=O)N(C)CF**

bond,radicals formed,bond dissociation enthalpy (kcal/mol)
C-F,[CH2]N(C)C(=O)CSC + [F],109.4
C-H,CSCC(=O)N(C)[CH]F + [H],98.6
C-N,C[N]C(=O)CSC + [CH2]F,95.4
C-H,[CH2]N(CF)C(=O)CSC + [H],95.0
C-H,[CH2]SCC(=O)N(C)CF + [H],94.6
C-N,CSC[C]=O + C[N]CF,92.5
C-N,CSCC(=O)[N]CF + [CH3],91.7
C-H,CS[CH]C(=O)N(C)CF + [H],87.9
C-C,[CH2]SC + CN([C]=O)CF,78.7
C-S,[CH3] + CN(CF)C(=O)C[S],75.6
C-S,C[S] + [CH2]C(=O)N(C)CF,69.9

**O=C1CCC(CF)N1**

bond,radicals formed,bond dissociation enthalpy (kcal/mol)
C-F,[CH2]C1CCC(=O)N1 + [F],112.9
N-H,O=C1CCC(CF)[N]1 + [H],109.9
C-H,O=C1CCC([CH]F)N1 + [H],101.0
C-H,O=C1C[CH]C(CF)N1 + [H],98.4
C-H,O=C1[CH]CC(CF)N1 + [H],95.6
C-H,O=C1CC[C](CF)N1 + [H],92.0
C-C,O=C1CC[CH]N1 + [CH2]F,86.2